Electron affinities of radicals, calculated (gas phase, 298.15 K, ±0.5 kcal/mol):

| radical | anion | electron affinity (kcal/mol) |
| --- | --- | --- |
| [C]#CC(C)=CBr | [C-]#CC(C)=CBr | 76.2 |
| [O]Cc1ccc(Cl)o1 | [O-]Cc1ccc(Cl)o1 | 54.2 |
| CN(C)c1cccc([N]Cc2ccccc2)c1 | CN(C)c1cccc([N-]Cc2ccccc2)c1 | 41.7 |
| C1=NC2=C(CCCC2)[N]1 | c1nc2c([n-]1)CCCC2 | 53.8 |
| [O]Nc1nnoc1Br | [O-]Nc1nnoc1Br | 34.1 |
| O[N]c1nnoc1Br | O[N-]c1nnoc1Br | 41.8 |
| [O]C(=O)c1cc(C(Oc2nc(Br)c[nH]2)OC(F)(F)F)sn1 | O=C([O-])c1cc(C(Oc2nc(Br)c[nH]2)OC(F)(F)F)sn1 | 90.6 |
| O=C(O)c1cc(C(OC2=NC(Br)=C[N]2)OC(F)(F)F)sn1 | O=C(O)c1cc(C(Oc2nc(Br)c[n-]2)OC(F)(F)F)sn1 | 81.9 |
| [CH2]C(=O)c1cc(S(C)(=O)=O)no1 | [CH2-]C(=O)c1cc(S(C)(=O)=O)no1 | 64.3 |
| [CH2]S(=O)(=O)c1cc(C(C)=O)on1 | [CH2-]S(=O)(=O)c1cc(C(C)=O)on1 | 65.8 |
| COC(=O)[C]1CCN(C)C1 | COC(=O)[C-]1CCN(C)C1 | 33.5 |